Effects of one substituent (calculated, gas phase, 298.15 K, from a machine-learned potential, ±3 kJ/mol)

Bond dissociation enthalpy:

| substituent | molecule | product | bond dissociation enthalpy (kJ/mol) |
| --- | --- | --- | --- |
| H | N#CCc1ccncn1 | N#CCc1[c]cncn1 + [H] | 482 |
| methoxycarbonyl | COC(=O)c1nccc(CC#N)n1 | COC(=O)c1nc[c]c(CC#N)n1 + [H] | 484 |
| formyl | N#CCc1ccnc(C=O)n1 | N#CCc1[c]cnc(C=O)n1 + [H] | 485 |
| carboxymethyl | N#CCc1ccnc(CC(=O)O)n1 | N#CCc1[c]cnc(CC(=O)O)n1 + [H] | 485 |
| methoxy | COc1nccc(CC#N)n1 | COc1nc[c]c(CC#N)n1 + [H] | 489 |

| substituent | molecule | product | bond dissociation enthalpy (kJ/mol) |
| --- | --- | --- | --- |
| H | C=C(C)C(=O)CCC=O | [CH2]CC(=O)C(=C)C + [CH]=O | 355 |
| 4-aminophenyl | C=C(C)C(=O)CCC(=O)c1ccc(N)cc1 | [CH2]CC(=O)C(=C)C + Nc1ccc([C]=O)cc1 | 356 |
| 2-oxopropyl | C=C(C)C(=O)CCC(=O)CC(C)=O | [CH2]CC(=O)C(=C)C + CC(=O)C[C]=O | 367 |
| chloro | C=C(C)C(=O)CCC(=O)Cl | [CH2]CC(=O)C(=C)C + O=[C]Cl | 369 |
| methoxy | C=C(C)C(=O)CCC(=O)OC | [CH2]CC(=O)C(=C)C + CO[C]=O | 398 |

Deprotonation enthalpy:

| substituent | molecule | product | deprotonation enthalpy (kJ/mol) |
| --- | --- | --- | --- |
| acetamido | CC(=O)NCC(=O)Nc1cccc(N)c1 | CC(=O)N[CH-]C(=O)Nc1cccc(N)c1 | 1497 |
| tert-butyl | CC(C)(C)CC(=O)Nc1cccc(N)c1 | CC(C)(C)[CH-]C(=O)Nc1cccc(N)c1 | 1528 |
| ethyl | CCCC(=O)Nc1cccc(N)c1 | CC[CH-]C(=O)Nc1cccc(N)c1 | 1536 |
| fluoro | Nc1cccc(NC(=O)CF)c1 | Nc1cccc(NC(=O)[CH-]F)c1 | 1540 |
| methyl | CCC(=O)Nc1cccc(N)c1 | C[CH-]C(=O)Nc1cccc(N)c1 | 1541 |